Distorted molecules, calculated forces (eV/Å, ±0.009) and positions (Å). Atoms in the order of the SMILES, hydrogens last

N/C=C\c1ccco1

Energy above the relaxed shape: 0.33 eV

atom,Fx (eV/Å),Fy (eV/Å),Fz (eV/Å),x (Å),y (Å),z (Å)
N1,-0.02,-0.11,-0.03,1.01,0.79,2.18
C2,-0.06,0.13,-0.07,0.40,1.68,1.33
C3,0.28,-0.29,0.33,-0.24,1.40,0.17
C4,0.02,-1.09,-0.40,-0.35,0.11,-0.46
C5,0.03,-0.13,-0.03,-0.98,-0.29,-1.60
C6,-0.45,-0.33,-0.84,-0.71,-1.69,-1.75
C7,-0.95,-3.13,-2.72,0.06,-2.04,-0.70
O8,1.24,5.18,4.00,0.28,-1.05,0.04
H9,0.02,-0.01,-0.01,1.73,1.17,2.77
H10,0.01,0.00,0.00,1.22,-0.12,1.80
H11,-0.01,-0.01,0.01,0.39,2.70,1.68
H12,-0.01,-0.06,-0.04,-0.74,2.21,-0.34
H13,-0.01,-0.01,-0.01,-1.56,0.34,-2.25
H14,-0.03,0.04,-0.03,-1.05,-2.34,-2.54
H15,-0.06,-0.17,-0.16,0.51,-2.96,-0.38

CN(C)CC(=N)OCCl

Energy above the relaxed shape: 0.18 eV

atom,Fx (eV/Å),Fy (eV/Å),Fz (eV/Å),x (Å),y (Å),z (Å)
C1,-0.32,-1.02,0.63,-2.05,1.48,-0.98
N2,-0.14,-0.17,-0.09,-1.29,0.53,-0.17
C3,-0.70,-0.45,1.20,-1.88,-0.79,-0.27
C4,0.29,0.36,-0.73,0.09,0.48,-0.56
C5,-0.57,0.26,0.09,0.99,-0.09,0.50
N6,-0.20,0.11,-0.20,0.73,-0.20,1.74
O7,0.07,0.21,0.83,2.17,-0.46,-0.05
C8,-1.49,-1.71,0.83,3.11,-0.90,0.94
Cl9,0.96,-0.16,-0.45,4.50,-1.42,0.09
H10,0.41,0.99,0.05,-1.63,2.45,-0.87
H11,0.14,-0.01,-0.10,-3.08,1.51,-0.61
H12,-0.04,-0.06,-0.50,-2.06,1.20,-2.03
H13,0.72,-0.19,-0.42,-2.91,-0.74,0.16
H14,0.07,0.10,-0.02,-1.93,-1.18,-1.30
H15,-0.41,0.40,-0.51,-1.29,-1.49,0.36
H16,0.21,-0.35,0.12,0.40,1.52,-0.79
H17,-0.12,0.23,0.29,0.26,-0.10,-1.50
H18,0.62,-0.15,-0.21,-0.23,0.14,1.90
H19,0.10,0.57,-0.05,3.33,-0.15,1.67
H20,0.41,1.05,-0.76,2.69,-1.79,1.50